## Heats of reaction, computed (isolated molecules, 298.15 K, ±3 kJ/mol)

reaction                                                                                                   reaction enthalpy (kJ/mol)
C=C(C)C=C=CCCCl + hydrogen chloride (Cl) = C=C(C)C=C(Cl)CCCCl                                              -102.1
C=C(C)C=C=CCCCl + methane (C) = propene (C=CC) + CC=C=CCCCl                                                40.9
C=C(C)C=C=CCCCl + bromine (BrBr) = C=C(C)C=C(Br)C(Br)CCCl                                                  -153.0
C=C(C)C=C=CCCCl + hydrogen bromide (Br) = C=C(C)C=C(Br)CCCCl                                               -107.0
C=C(C)C=C=CCCCl + hydrogen ([H][H]) = C=C(C)C=CCCCCl                                                       -168.3
C=C(C)C=C=CCCCl + hydrogen bromide (Br) = C=C(C)C=CC(Br)CCCl                                               -121.8
C=C(C)C=C=CCCCl + 1,3-butadiene (C=CC=C) = C=C(C)C1CC=CCC1=CCCCl                                           -193.7
C=C(C)C=C=CCCCl + hydrogen chloride (Cl) = CC(C)(Cl)C=C=CCCCl                                              -55.5
FC(F)(F)CC=NCCc1ccccc1 + methane (C) = CC(F)(F)F + CC=NCCc1ccccc1                                          -0.9
FC(F)(F)CC=NCCc1ccccc1 + chlorine (ClCl) = FC(F)(F)CC=NCC(Cl)c1ccccc1 + hydrogen chloride (Cl)             -121.4
FC(F)(F)CC=NCCc1ccccc1 + methane (C) = CCN=CCC(F)(F)F + toluene (Cc1ccccc1)                                16.1
FC(F)(F)CC=NCCc1ccccc1 + chlorine (ClCl) = FC(F)(F)C(Cl)C=NCCc1ccccc1 + hydrogen chloride (Cl)             -95.7
FC(F)(F)CC=NCCc1ccccc1 + chlorine (ClCl) = FC(F)(F)CC=NCCc1ccccc1Cl + hydrogen chloride (Cl)               -126.7
FC(F)(F)CC=NCCc1ccccc1 + chlorine (ClCl) = FC(F)(F)CC=NCCc1ccc(Cl)cc1 + hydrogen chloride (Cl)             -123.2
FC(F)(F)CC=NCCc1ccccc1 + hydrogen ([H][H]) = FC(F)(F)CCNCCc1ccccc1                                         -87.5
FC(F)(F)CC=NCCc1ccccc1 + nitric acid (O[N+](=O)[O-]) = O=[N+]([O-])c1cccc(CCN=CCC(F)(F)F)c1 + water (O)    -130.0
CC(=O)Oc1cc(C(F)(F)F)on1 + chlorine (ClCl) = O=C(CCl)Oc1cc(C(F)(F)F)on1 + hydrogen chloride (Cl)           -90.4
CC(=O)Oc1cc(C(F)(F)F)on1 + methane (C) = CC(=O)Oc1cc(C)on1 + fluoroform (FC(F)F)                           -14.7
CC(=O)Oc1cc(C(F)(F)F)on1 + methane (C) = ethane (CC) + O=COc1cc(C(F)(F)F)on1                               46.9
CC(=O)Oc1cc(C(F)(F)F)on1 + chlorine (ClCl) = CC(=O)Oc1noc(C(F)(F)F)c1Cl + hydrogen chloride (Cl)           -91.0
CC(=O)Oc1cc(C(F)(F)F)on1 + water (O) = acetic acid (CC(=O)O) + Oc1cc(C(F)(F)F)on1                          -22.9
CC(=O)Oc1cc(C(F)(F)F)on1 + nitric acid (O[N+](=O)[O-]) = CC(=O)Oc1noc(C(F)(F)F)c1[N+](=O)[O-] + water (O)  -73.5